Geometry, calculated (isolated molecules, Å, at the energy minimum)

18
C4H11NO2
H 1.2091 -1.6818 -1.1072
N 0.1765 1.1481 1.5102
O -1.4442 -1.7169 -1.1687
H -0.4742 2.1600 -0.2671
H -2.0016 0.2215 -1.1847
H 1.2475 1.8367 -0.1322
H -0.9831 -2.3039 -0.5628
H 0.2946 0.3852 -1.8003
H -1.6246 -0.4135 0.4153
H 0.6655 -0.8641 1.5075
H -0.7885 1.1250 1.8114
O 0.7856 -1.5752 0.8628
H 0.6168 1.8944 2.0297
C 0.1083 0.1365 -0.7514
C 1.1390 -0.9122 -0.3416
H 2.1242 -0.4424 -0.2517
C -1.3112 -0.4154 -0.6323
C 0.2605 1.4180 0.0632

Structure: NCC(CO)CO